## Enthalpies of isomers of C10H15NO, computed (gas phase, 298.15 K, from a machine-learned potential, ±0.5 kcal/mol)

isomer	relative enthalpy (kcal/mol)
CN(C)CCc1cccc(O)c1	7.8
NC[C@H](CCO)c1ccccc1	0.0